Bond dissociation enthalpy by substituent (computed, gas phase, 298.15 K, from a machine-learned potential, ±0.02 eV):

substituent     molecule                 product                          bond dissociation enthalpy (eV)
methylthio      CSC(NN(C)C)C(=O)O        CS[C](NN(C)C)C(=O)O + [H]        3.446
chloro          CN(C)NC(Cl)C(=O)O        CN(C)N[C](Cl)C(=O)O + [H]        3.777
tert-butyl      CN(C)NC(C(=O)O)C(C)(C)C  CN(C)N[C](C(=O)O)C(C)(C)C + [H]  3.667
difluoromethyl  CN(C)NC(C(=O)O)C(F)F     CN(C)N[C](C(=O)O)C(F)F + [H]     3.558
H               CN(C)NCC(=O)O            CN(C)N[CH]C(=O)O + [H]           3.503
dihydroxyboryl  CN(C)NC(B(O)O)C(=O)O     CN(C)N[C](B(O)O)C(=O)O + [H]     3.273